Computed geometry and vibrations of CP(C)ON[C@@H]1c2[nH]ccc2O[C@H](F)[C@H]1C#N, C10H13FN3O2P (isolated molecules, Å, at the energy minimum)

Harmonic vibrations (cm^-1): 27, 45, 60, 63, 99, 114, 134, 152, 185, 201, 215, 247, 255, 276, 317, 335, 352, 366, 417, 431, 440, 465, 532, 570, 611, 635, 646, 680, 685, 713, 726, 737, 798, 825, 847, 852, 859, 887, 905, 915, 924, 966, 1009, 1014, 1040, 1063, 1080, 1120, 1170, 1179, 1197, 1235, 1280, 1303, 1309, 1315, 1318, 1346, 1372, 1398, 1425, 1455, 1467, 1468, 1470, 1477, 1486, 1507, 1544, 1656, 2297, 3031, 3033, 3063, 3098, 3120, 3123, 3130, 3134, 3134, 3268, 3284, 3481, 3689
Zero-point energy: 604.7 kJ/mol
Entropy at 298.15 K (vibrations below 60 cm^-1 counted as 60): 550.2 J/(mol K)
Rotational constants (GHz): 0.640, 0.291, 0.260

30
CP(C)ON[C@@H]1c2[nH]ccc2O[C@H](F)[C@H]1C#N C10H13FN3O2P
N -1.2727 1.9292 -0.8176
C -0.6409 1.3796 0.2708
C -1.3345 3.2854 -0.6709
H -1.5811 1.4160 -1.6213
H -1.2606 -0.6704 0.3857
O 0.9779 -1.8893 0.0636
C 0.0015 -0.1415 2.0499
C -0.3777 -0.0497 0.5471
C 0.8761 1.0348 2.5042
O 0.3136 2.2785 2.3153
H 1.5084 -0.0272 -0.1730
C -1.2060 -0.1946 2.8728
H -0.8626 -1.7345 -2.1714
N -2.1699 -0.2350 3.5095
C -0.7464 3.6317 0.5244
H 0.5678 -1.0595 2.2050
H -0.8563 -3.4282 -2.7062
H 1.8770 -3.0070 -3.3038
C -0.7475 -2.7677 -1.8451
P 0.9002 -3.0612 -1.1098
C -0.3131 2.4182 1.1008
H 1.1355 0.9674 3.5568
H 2.9611 -2.2877 -2.1136
C 1.9238 -2.3424 -2.4403
H -1.5254 -3.0219 -1.1264
F 2.0555 0.9464 1.7798
H 1.5755 -1.3517 -2.7292
H -1.7885 3.9034 -1.4237
H -0.6439 4.6210 0.9313
N 0.6532 -0.5422 -0.3650